Torsional profiles of Nc1ccnc(S)n1 (calculated, gas phase, the rest relaxed at each angle, atoms numbered as in the SMILES, hydrogens last, ±0.1 kcal/mol):

{"n5_c6_s7_h13_angle_degrees": 0, "torsional_energy_kcal_per_mol": 0.0}
{"n5_c6_s7_h13_angle_degrees": 60, "torsional_energy_kcal_per_mol": 5.3}
{"n5_c6_s7_h13_angle_degrees": 120, "torsional_energy_kcal_per_mol": 5.5}
{"n5_c6_s7_h13_angle_degrees": 180, "torsional_energy_kcal_per_mol": 0.3}
{"n5_c6_s7_h13_angle_degrees": 240, "torsional_energy_kcal_per_mol": 5.5}
{"n5_c6_s7_h13_angle_degrees": 300, "torsional_energy_kcal_per_mol": 5.3}